**Effects of one substituent, calculated (isolated molecules, 298.15 K, machine-learned potential, ±0.5 kcal/mol)**

**Bond dissociation enthalpy**

substituent,molecule,product,bond dissociation enthalpy (kcal/mol)
methoxy,COc1ccc2ccc(S)nc2c1,COc1ccc2c[c]c(S)nc2c1 + [H],113.9
carboxy,O=C(O)c1ccc2ccc(S)nc2c1,O=C(O)c1ccc2c[c]c(S)nc2c1 + [H],113.7
ethynyl,C#Cc1ccc2ccc(S)nc2c1,C#Cc1ccc2c[c]c(S)nc2c1 + [H],113.7
tert-butyl,CC(C)(C)c1ccc2ccc(S)nc2c1,CC(C)(C)c1ccc2c[c]c(S)nc2c1 + [H],113.6
mercapto,Sc1ccc2ccc(S)nc2c1,Sc1ccc2c[c]c(S)nc2c1 + [H],113.8
ethyl,CCc1ccc2ccc(S)nc2c1,CCc1ccc2c[c]c(S)nc2c1 + [H],113.6
chloro,Sc1ccc2ccc(Cl)cc2n1,Sc1[c]cc2ccc(Cl)cc2n1 + [H],113.8
H,Sc1ccc2ccccc2n1,Sc1[c]cc2ccccc2n1 + [H],113.6
benzyl,Sc1ccc2ccc(Cc3ccccc3)cc2n1,Sc1[c]cc2ccc(Cc3ccccc3)cc2n1 + [H],113.6
vinyl,C=Cc1ccc2ccc(S)nc2c1,C=Cc1ccc2c[c]c(S)nc2c1 + [H],113.7
trifluoromethyl,FC(F)(F)c1ccc2ccc(S)nc2c1,FC(F)(F)c1ccc2c[c]c(S)nc2c1 + [H],113.8
carbamoyl,NC(=O)c1ccc2ccc(S)nc2c1,NC(=O)c1ccc2c[c]c(S)nc2c1 + [H],113.7

substituent,molecule,product,bond dissociation enthalpy (kcal/mol)
bromo,C=C(C)CCBr,[CH2]C(=C)C + [CH2]Br,76.4
silyl,C=C(C)CC[SiH3],[CH2]C(=C)C + [CH2][SiH3],73.3
amino,C=C(C)CCN,[CH2]C(=C)C + [CH2]N,69.4
H,C=C(C)CC,[CH2]C(=C)C + [CH3],76.5
aminomethyl,C=C(C)CCCN,[CH2]C(=C)C + [CH2]CN,76.4
carboxy,C=C(C)CCC(=O)O,[CH2]C(=C)C + [CH2]C(=O)O,73.0

**Proton affinity**

substituent,molecule,product,proton affinity (kcal/mol)
H,CC(=O)Cc1ccon1,CC(=O)Cc1cco[nH+]1,214.3
isopropenyl,C=C(C)c1cc(CC(C)=O)no1,C=C(C)c1cc(CC(C)=O)[nH+]o1,219.8
difluoromethyl,CC(=O)Cc1cc(C(F)F)on1,CC(=O)Cc1cc(C(F)F)o[nH+]1,209.4
dihydroxyboryl,CC(=O)Cc1cc(B(O)O)on1,CC(=O)Cc1cc(B(O)O)o[nH+]1,217.1
amino,CC(=O)Cc1cc(N)on1,CC(=O)Cc1cc(N)o[nH+]1,224.0
2-oxopropyl,CC(=O)Cc1cc(CC(C)=O)on1,CC(=O)Cc1cc(CC(C)=O)o[nH+]1,220.1